**Computed tautomers (isolated molecules, 298.15 K, from a machine-learned potential, ±0.5 kcal/mol)**

tautomer A,tautomer B,ΔH (A to B) (kcal/mol),ΔG (A to B) (kcal/mol)
O=C(O)CNc1ccco1,OC(O)=CN=C1CC=CO1,20.5,20.6
O=C(O)CNc1ccco1,OC(O)=CNc1ccco1,21.7,21.7
O=C(O)CNc1ccco1,OC(O)C=Nc1ccco1,19.0,19.0
O=C(O)CNc1ccco1,O=C(O)CN=C1CC=CO1,2.5,2.7
CC(=O)Nc1ccnc(C#N)c1,CC(O)=Nc1ccnc(C#N)c1,11.3,11.8
CC(=O)Nc1ccnc(C#N)c1,CC(=O)N=c1cc[nH]c(C#N)c1,18.9,18.9
CC(=O)Nc1ccnc(C#N)c1,C=C(O)Nc1ccnc(C#N)c1,23.3,23.9
CC(=O)Nc1ccnc(C#N)c1,C=C(O)N=c1cc[nH]c(C#N)c1,36.1,36.6
NC(=O)C1CCCC(c2ccccc2)C1,N=C(O)C1CCCC(c2ccccc2)C1,12.3,13.2
NC(=O)C1CCCC(c2ccccc2)C1,NC(O)=C1CCCC(c2ccccc2)C1,24.2,24.4
CSc1n[nH]nc1C#N,CSc1[nH]nnc1C#N,3.5,3.7
CSc1n[nH]nc1C#N,CSc1nn[nH]c1C#N,4.1,4.0
CC(C)(CC(N)=O)C1CC1,CC(C)(CC(=N)O)C1CC1,11.4,11.6
CC(C)(CC(N)=O)C1CC1,CC(C)(C=C(N)O)C1CC1,24.8,24.8
CC(=O)OC1CCC(Cc2ccccc2)CC1,C=C(O)OC1CCC(Cc2ccccc2)CC1,26.4,27.1